Computed conformers of CSc1ccc(N[C@H]2CCCc3ncc4[nH]ccc4c3N2)cc1 (gas phase, atoms numbered as in the SMILES, hydrogens last, ±0.1 kcal/mol):

{"conformer": "1", "shape": "C1-S2-C3-C4 -90°; C5-C6-N7-C8 -17°; C6-N7-C8-C9 177°", "delta_e_kcal_per_mol": 0.00}
{"conformer": "2", "shape": "C1-S2-C3-C4 -94°; C5-C6-N7-C8 -18°; C6-N7-C8-C9 178°", "delta_e_kcal_per_mol": 0.01}
{"conformer": "3", "shape": "C1-S2-C3-C4 86°; C5-C6-N7-C8 -19°; C6-N7-C8-C9 178°", "delta_e_kcal_per_mol": 0.15}
{"conformer": "4", "shape": "C1-S2-C3-C4 97°; C5-C6-N7-C8 -17°; C6-N7-C8-C9 177°", "delta_e_kcal_per_mol": 0.15}
{"conformer": "5", "shape": "C1-S2-C3-C4 88°; C5-C6-N7-C8 -17°; C6-N7-C8-C9 177°", "delta_e_kcal_per_mol": 0.16}